Vibrations of CCO[C@H](CO)c1cnnc([C@H](O)C(=O)C[P@](C)CN(C)C)n1, C14H25N4O4P (computed, gas phase, harmonic):

Vibrational wavenumbers, cm⁻¹: 10, 17, 30, 40, 46, 53, 62, 72, 73, 92, 100, 126, 129, 153, 158, 171, 174, 201, 209, 226, 241, 242, 249, 256, 268, 302, 313, 316, 380, 383, 402, 408, 418, 444, 451, 460, 491, 511, 558, 564, 636, 653, 677, 687, 713, 753, 783, 806, 815, 827, 831, 845, 863, 878, 908, 929, 942, 947, 958, 1029, 1044, 1063, 1069, 1070, 1087, 1092, 1100, 1103, 1122, 1130, 1158, 1165, 1173, 1178, 1188, 1194, 1197, 1223, 1244, 1269, 1278, 1287, 1304, 1310, 1316, 1323, 1329, 1338, 1364, 1385, 1401, 1416, 1434, 1436, 1446, 1446, 1453, 1459, 1467, 1468, 1471, 1482, 1491, 1492, 1503, 1506, 1509, 1510, 1517, 1530, 1578, 1598, 1771, 2921, 2941, 2947, 2988, 2997, 3025, 3031, 3049, 3051, 3052, 3052, 3079, 3085, 3090, 3119, 3120, 3123, 3126, 3134, 3138, 3140, 3142, 3201, 3638, 3696
Zero-point energy: 249.7 kcal/mol
Entropy at 298.15 K (vibrations below 60 cm^-1 counted as 60): 732.1 J/(mol K)
Rotational constants (GHz): 0.316, 0.164, 0.138